**Enthalpies of homolysis of NCNS(=O)(=O)CC(F)(F)F (computed, isolated molecules, 298.15 K, ±2 kJ/mol)**

{"bond": "C-S", "radicals_formed": "NCN[S](=O)=O + [CH2]C(F)(F)F", "enthalpy_of_homolysis_kj_per_mol": 293.2}
{"bond": "N-S", "radicals_formed": "[NH]CN + O=[S](=O)CC(F)(F)F", "enthalpy_of_homolysis_kj_per_mol": 320.9}
{"bond": "C-N", "radicals_formed": "amino radical ([NH2]) + [CH2]NS(=O)(=O)CC(F)(F)F", "enthalpy_of_homolysis_kj_per_mol": 354.0}
{"bond": "C-N", "radicals_formed": "[CH2]N + [NH]S(=O)(=O)CC(F)(F)F", "enthalpy_of_homolysis_kj_per_mol": 363.9}
{"bond": "C-H", "radicals_formed": "N[CH]NS(=O)(=O)CC(F)(F)F + hydrogen atom ([H])", "enthalpy_of_homolysis_kj_per_mol": 387.2}
{"bond": "C-C", "radicals_formed": "[CH2]S(=O)(=O)NCN + F[C](F)F", "enthalpy_of_homolysis_kj_per_mol": 408.7}
{"bond": "N-H", "radicals_formed": "NC[N]S(=O)(=O)CC(F)(F)F + hydrogen atom ([H])", "enthalpy_of_homolysis_kj_per_mol": 429.1}
{"bond": "C-H", "radicals_formed": "NCNS(=O)(=O)[CH]C(F)(F)F + hydrogen atom ([H])", "enthalpy_of_homolysis_kj_per_mol": 431.9}
{"bond": "N-H", "radicals_formed": "[NH]CNS(=O)(=O)CC(F)(F)F + hydrogen atom ([H])", "enthalpy_of_homolysis_kj_per_mol": 433.0}
{"bond": "C-F", "radicals_formed": "NCNS(=O)(=O)C[C](F)F + fluorine atom ([F])", "enthalpy_of_homolysis_kj_per_mol": 522.1}